## Electron affinities of radicals, computed (gas phase, 298.15 K, ±2 kJ/mol)

radical: anion, electron affinity (kJ/mol)
C[CH]C(=O)c1cccc(C(=O)OC)c1: C[CH-]C(=O)c1cccc(C(=O)OC)c1, 199
C[CH]C(=O)c1cccc(C(C)(C)C)c1: C[CH-]C(=O)c1cccc(C(C)(C)C)c1, 183
C[CH]C(=O)c1cccc(C)c1: C[CH-]C(=O)c1cccc(C)c1, 179